Tautomeric equilibria, calculated (gas phase, 298.15 K, ±0.3 kcal/mol):

tautomer A: tautomer B | ΔH (A to B) (kcal/mol) | ΔG (A to B) (kcal/mol)
C=C(N)C(C)=O: CC(=N)C(C)=O | -0.8 | -1.5
C=C(O)C(C)=N: CC(=N)C(C)=O | -5.7 | -6.9
C=C(N)C(=C)O: CC(=N)C(C)=O | -15.0 | -16.2
CC(C)=C(C)N: CC(=N)C(C)C | -3.2 | -2.4
C=C(N)C(C)C: CC(=N)C(C)C | -3.8 | -4.1
C=C(N)C(F)F: CC(=N)C(F)F | -3.3 | -3.7
CC(N)=C(F)F: CC(=N)C(F)F | -9.5 | -9.8
CC(=N)C(=N)O: CC(=N)C(N)=O | -14.2 | -14.7
C=C(N)C(N)=O: CC(=N)C(N)=O | -4.2 | -4.9
C=C(N)C(=N)O: CC(=N)C(N)=O | -17.4 | -18.4
C=C(N)C1CC1: CC(=N)C1CC1 | -6.0 | -6.1
CC(N)=C1CC1: CC(=N)C1CC1 | -14.4 | -14.0
C=C(N)C1CCC1: CC(=N)C1CCC1 | -4.2 | -4.5
CC(N)=C1CCC1: CC(=N)C1CCC1 | -4.1 | -3.5
C=C(N)C=O: CC(=N)C=O | 1.0 | 0.4
C=C(N)CC#N: CC(=N)CC#N | -3.2 | -3.6
CC(N)=CC#N: CC(=N)CC#N | 5.6 | 5.3
CC(N)=CC(=O)O: CC(=N)CC(=O)O | 7.3 | 7.5
C=C(N)C=C(O)O: CC(=N)CC(=O)O | -22.5 | -23.3
C=C(N)CC(=O)O: CC(=N)CC(=O)O | -4.3 | -4.5
C=C(O)CC(C)=N: CC(=N)CC(C)=O | -9.5 | -10.5
CC(=O)C=C(C)N: CC(=N)CC(C)=O | 8.9 | 9.1
C=C(N)C=C(C)O: CC(=N)CC(C)=O | -8.3 | -9.7
C=C(N)CC(=C)O: CC(=N)CC(C)=O | -14.1 | -15.1
CC(N)=CCO: CC(=N)CCO | -4.5 | -4.4
C=C(N)CCO: CC(=N)CCO | -6.1 | -6.0
CC(N)=CN: CC(=N)CN | -0.6 | -0.1
C=C(N)CN: CC(=N)CN | -3.4 | -3.9
CC(N)C=N: CC(=N)CN | -2.9 | -2.9